Calculated bonds broken and formed (gas phase, 298.15 K, bond dissociation enthalpies in kcal/mol, from a machine-learned potential, ±0.5 kcal/mol)

C=CCC=NCC=O + chlorine, ClCl -> vinyl chloride, C=CCl + O=CCN=CCCl: ΔH -19.3 kcal/mol
  broken: C-C in C=CCC=NCC=O 89.0, Cl-Cl in chlorine, ClCl 57.8
  formed: C-Cl in vinyl chloride, C=CCl 94.6, C-Cl in O=CCN=CCCl 71.5